Bonds broken and formed, computed (isolated molecules, 298.15 K, bond dissociation enthalpies in kJ/mol, from a machine-learned potential, ±2 kJ/mol)

FC(F)(F)c1ccc(C2CN2)cc1 + hydrogen, [H][H] -> fluoroform, FC(F)F + c1ccc(C2CN2)cc1; broken C-C in FC(F)(F)c1ccc(C2CN2)cc1 465.1, H-H in hydrogen, [H][H] 435.4; formed C-H in fluoroform, FC(F)F 446.1, C-H in c1ccc(C2CN2)cc1 472.3; ΔH 900.5 - 918.4 = -17.9 kJ/mol